Enthalpies of isomers (calculated, isolated molecules, 298.15 K)

**C8H8O3 (±0.2 kcal/mol)**

| isomer | ΔH relative to the lowest isomer listed (kcal/mol) |
| --- | --- |
| C#CC/C=C/C(=O)CC(=O)O | 0.0 |
| C#CC/C=C\C(=O)CC(=O)O | 2.6 |

**C9H17NO (±0.5 kcal/mol)**

| isomer | ΔH relative to the lowest isomer listed (kcal/mol) |
| --- | --- |
| CCO[C@H]1C[C@H]2CCC[C@H]2N1 | 0.0 |
| CNC[C@H]1CC[C@H](C(C)=O)C1 | 0.1 |
| C1C[C@H]2CCOCC[C@@H]2CN1 | 5.9 |
| CO[C@H]1C[C@H](C)[C@@H]2CCN[C@@H]21 | 6.6 |